# Calculated conformers (isolated molecules, atoms numbered as in the SMILES, hydrogens last, from a machine-learned potential, ±0.4 kJ/mol)

## C[S@](=O)[N@@]1C[C@H]1c1ccc(F)cc1

conformer	shape	energy above the lowest (kJ/mol)
1	C1-S2-N4-C5 101°; C5-C6-C7-C8 -30°	0.00
2	C1-S2-N4-C5 -35°; C5-C6-C7-C8 -41°	34.56

## CCc1csc(CN)n1

conformer	shape	energy above the lowest (kJ/mol)
1	C1-C2-C3-C4 -121°; S5-C6-C7-N8 102°; C6-C7-N8-H18 -60°	0.00
2	C1-C2-C3-C4 117°; S5-C6-C7-N8 157°; C6-C7-N8-H18 -61°	0.04
3	C1-C2-C3-C4 117°; S5-C6-C7-N8 -172°; C6-C7-N8-H18 -55°	0.43
4	C1-C2-C3-C4 -116°; S5-C6-C7-N8 117°; C6-C7-N8-H18 55°	3.75
5	C1-C2-C3-C4 -115°; S5-C6-C7-N8 -105°; C6-C7-N8-H18 -175°	3.90

## c1cc2c(cc1NC1CCCCC1)NCC2

conformer	shape	energy above the lowest (kJ/mol)
1	C5-C6-N7-C8 -18°; C6-N7-C8-C9 -149°; N7 on C8 equatorial	0.00
2	C5-C6-N7-C8 168°; C6-N7-C8-C9 87°; N7 on C8 equatorial	0.17
3	C5-C6-N7-C8 -153°; C6-N7-C8-C9 61°; N7 on C8 equatorial	7.43
4	C5-C6-N7-C8 15°; C6-N7-C8-C9 -87°; N7 on C8 equatorial	9.00
5	C5-C6-N7-C8 95°; C6-N7-C8-C9 73°; N7 on C8 equatorial	11.69

## C=C[C@H](OC/C=C/C)c1ccc(C)cc1

conformer	shape	energy above the lowest (kJ/mol)
1	C1-C2-C3-O4 134°; C2-C3-O4-C5 171°; C3-O4-C5-C6 -66°; O4-C5-C6-C7 118°; C2-C3-C9-C10 -104°	0.00
2	C1-C2-C3-O4 1°; C2-C3-O4-C5 171°; C3-O4-C5-C6 -176°; O4-C5-C6-C7 -124°; C2-C3-C9-C10 68°	2.19
3	C1-C2-C3-O4 1°; C2-C3-O4-C5 171°; C3-O4-C5-C6 -176°; O4-C5-C6-C7 -120°; C2-C3-C9-C10 -109°	2.28
4	C1-C2-C3-O4 -2°; C2-C3-O4-C5 164°; C3-O4-C5-C6 -80°; O4-C5-C6-C7 -8°; C2-C3-C9-C10 -107°	3.11
5	C1-C2-C3-O4 133°; C2-C3-O4-C5 165°; C3-O4-C5-C6 176°; O4-C5-C6-C7 119°; C2-C3-C9-C10 -99°	3.58

## CN(CC(=O)O)C(=O)Cc1ccc(F)cc1

conformer	shape	energy above the lowest (kJ/mol)
1	C1-N2-C3-C4 -81°; N2-C3-C4-O5 4°; C3-C4-O6-H22 180°; C1-N2-C7-O8 165°; N2-C7-C9-C10 73°	0.00
2	C1-N2-C3-C4 -77°; N2-C3-C4-O5 1°; C3-C4-O6-H22 179°; C1-N2-C7-O8 169°; N2-C7-C9-C10 -73°	2.09
3	C1-N2-C3-C4 -92°; N2-C3-C4-O5 114°; C3-C4-O6-H22 0°; C1-N2-C7-O8 170°; N2-C7-C9-C10 -73°; hydrogen bond O6-H···O8 1.78 Å	2.97
4	C1-N2-C3-C4 -79°; N2-C3-C4-O5 -177°; C3-C4-O6-H22 -178°; C1-N2-C7-O8 -4°; N2-C7-C9-C10 -81°	7.03

## N#Cc1ccc(C[C@H](CCl)C(=O)O)cc1

conformer	shape	energy above the lowest (kJ/mol)
1	C5-C6-C7-C8 -92°; C6-C7-C8-C9 60°; C7-C8-C9-Cl10 62°; C7-C8-C11-O12 121°; C8-C11-O13-H23 -179°	0.00
2	C5-C6-C7-C8 -91°; C6-C7-C8-C9 60°; C7-C8-C9-Cl10 61°; C7-C8-C11-O12 -47°; C8-C11-O13-H23 180°	1.71
3	C5-C6-C7-C8 -97°; C6-C7-C8-C9 -175°; C7-C8-C9-Cl10 66°; C7-C8-C11-O12 42°; C8-C11-O13-H23 -178°	2.16
4	C5-C6-C7-C8 -99°; C6-C7-C8-C9 -163°; C7-C8-C9-Cl10 -63°; C7-C8-C11-O12 10°; C8-C11-O13-H23 -178°	3.61
5	C5-C6-C7-C8 -79°; C6-C7-C8-C9 -58°; C7-C8-C9-Cl10 -60°; C7-C8-C11-O12 166°; C8-C11-O13-H23 -179°	3.65